**Computed conformers (isolated molecules, atoms numbered as in the SMILES, hydrogens last, ±0.1 kcal/mol)**

CN[C@@H]1CC[C@@H](OC)[C@H](OC(=O)[C@@H]2CN2)C[C@H]1C:

conformer  shape                                                                                                                              ΔE (kcal/mol)
1          C1-N2-C3-C4 -158°; C5-C6-O7-C8 -78°; C6-C9-O10-C11 165°; C9-O10-C11-O12 -7°; O10-C11-C13-C14 33°; hydrogen bond N15-H···N2 2.21 Å  0.00
2          C1-N2-C3-C4 -67°; C5-C6-O7-C8 -63°; C6-C9-O10-C11 153°; C9-O10-C11-O12 -3°; O10-C11-C13-C14 -135°                                  0.37
3          C1-N2-C3-C4 -67°; C5-C6-O7-C8 -70°; C6-C9-O10-C11 77°; C9-O10-C11-O12 -1°; O10-C11-C13-C14 -137°                                   1.59
4          C1-N2-C3-C4 -177°; C5-C6-O7-C8 -151°; C6-C9-O10-C11 86°; C9-O10-C11-O12 1°; O10-C11-C13-C14 -136°                                  2.57
5          C1-N2-C3-C4 50°; C5-C6-O7-C8 -85°; C6-C9-O10-C11 104°; C9-O10-C11-O12 8°; O10-C11-C13-C14 -136°                                    3.12

CN[C@@H]1CC[C@@H](OC)O[C@@]1(Sc1ncno1)B(O)O:

conformer  shape                                                                                                                                                                                                                                                    ΔE (kcal/mol)
1          C1-N2-C3-C4 -69°; C5-C6-O7-C8 -171°; O9-C10-S11-C12 64°; C10-S11-C12-N13 16°; O9-C10-B17-O18 -172°; N2 on C3 equatorial; O7 on C6 equatorial; S11 on C10 axial; B17 on C10 equatorial; hydrogen bond N2-H···O18 2.24 Å; hydrogen bond O19-H···O9 2.14 Å  0.00
2          C1-N2-C3-C4 -57°; C5-C6-O7-C8 -160°; O9-C10-S11-C12 179°; C10-S11-C12-N13 175°; O9-C10-B17-O18 -59°; N2 on C3 axial; O7 on C6 axial; S11 on C10 equatorial; B17 on C10 axial                                                                             7.61
3          C1-N2-C3-C4 -58°; C5-C6-O7-C8 -161°; O9-C10-S11-C12 72°; C10-S11-C12-N13 -75°; O9-C10-B17-O18 -45°; N2 on C3 axial; O7 on C6 axial; S11 on C10 equatorial; B17 on C10 axial                                                                              10.54
4          C1-N2-C3-C4 70°; C5-C6-O7-C8 -156°; O9-C10-S11-C12 177°; C10-S11-C12-N13 86°; O9-C10-B17-O18 -52°; N2 on C3 axial; O7 on C6 axial; S11 on C10 equatorial; B17 on C10 axial                                                                               10.69
5          C1-N2-C3-C4 -73°; C5-C6-O7-C8 -159°; O9-C10-S11-C12 -65°; C10-S11-C12-N13 -137°; O9-C10-B17-O18 132°; N2 on C3 axial; O7 on C6 axial; S11 on C10 equatorial; B17 on C10 axial                                                                            12.08

CN[C@@H]1CC[C@@H](OC)O[C@]1(Sc1ncno1)B(O)O:

conformer  shape                                                                                                                                                                                                                       ΔE (kcal/mol)
1          C1-N2-C3-C4 -145°; C5-C6-O7-C8 -176°; O9-C10-S11-C12 -67°; C10-S11-C12-N13 -120°; O9-C10-B17-O18 -155°; N2 on C3 equatorial; O7 on C6 equatorial; S11 on C10 equatorial; B17 on C10 axial; hydrogen bond O18-H···N2 1.84 Å  0.00
2          C1-N2-C3-C4 -138°; C5-C6-O7-C8 -173°; O9-C10-S11-C12 44°; C10-S11-C12-N13 -131°; O9-C10-B17-O18 -165°; N2 on C3 equatorial; O7 on C6 equatorial; S11 on C10 equatorial; B17 on C10 axial; hydrogen bond O18-H···N2 1.83 Å   0.11
3          C1-N2-C3-C4 -70°; C5-C6-O7-C8 -174°; O9-C10-S11-C12 -160°; C10-S11-C12-N13 30°; O9-C10-B17-O18 -121°; N2 on C3 equatorial; O7 on C6 equatorial; S11 on C10 equatorial; B17 on C10 axial                                     1.91
4          C1-N2-C3-C4 -70°; C5-C6-O7-C8 -85°; O9-C10-S11-C12 -158°; C10-S11-C12-N13 164°; O9-C10-B17-O18 75°; N2 on C3 axial; O7 on C6 axial; S11 on C10 axial; B17 on C10 equatorial; hydrogen bond O19-H···N2 1.82 Å                3.26

CN[C@@H]1CC[C@@H](OCc2cccc3nnccc23)[C@@H](OC)C1:

conformer  shape                                                                                                                                                        ΔE (kcal/mol)
1          C1-N2-C3-C4 -63°; C5-C6-O7-C8 -180°; C6-O7-C8-C9 58°; O7-C8-C9-C10 -123°; C6-C19-O20-C21 -171°; N2 on C3 equatorial; O7 on C6 equatorial; O20 on C19 axial   0.00
2          C1-N2-C3-C4 -65°; C5-C6-O7-C8 -81°; C6-O7-C8-C9 -66°; O7-C8-C9-C10 123°; C6-C19-O20-C21 -87°; N2 on C3 equatorial; O7 on C6 equatorial; O20 on C19 axial     0.23
3          C1-N2-C3-C4 -166°; C5-C6-O7-C8 -160°; C6-O7-C8-C9 -179°; O7-C8-C9-C10 117°; C6-C19-O20-C21 -89°; N2 on C3 equatorial; O7 on C6 equatorial; O20 on C19 axial  0.49
4          C1-N2-C3-C4 -64°; C5-C6-O7-C8 -73°; C6-O7-C8-C9 -62°; O7-C8-C9-C10 122°; C6-C19-O20-C21 -162°; N2 on C3 equatorial; O7 on C6 equatorial; O20 on C19 axial    0.65
5          C1-N2-C3-C4 -166°; C5-C6-O7-C8 179°; C6-O7-C8-C9 166°; O7-C8-C9-C10 115°; C6-C19-O20-C21 -171°; N2 on C3 equatorial; O7 on C6 equatorial; O20 on C19 axial   0.85

CN[C@@H]1CC[C@@H](OCc2cccc3nnccc23)[C@H](OC)C1:

conformer  shape                                                                                                                                                            ΔE (kcal/mol)
1          C1-N2-C3-C4 -168°; C5-C6-O7-C8 -151°; C6-O7-C8-C9 58°; O7-C8-C9-C10 -121°; C6-C19-O20-C21 160°; N2 on C3 equatorial; O7 on C6 equatorial; O20 on C19 equatorial  0.00
2          C1-N2-C3-C4 -72°; C5-C6-O7-C8 -90°; C6-O7-C8-C9 -69°; O7-C8-C9-C10 123°; C6-C19-O20-C21 -74°; N2 on C3 equatorial; O7 on C6 equatorial; O20 on C19 equatorial    1.29
3          C1-N2-C3-C4 -70°; C5-C6-O7-C8 -146°; C6-O7-C8-C9 84°; O7-C8-C9-C10 14°; C6-C19-O20-C21 158°; N2 on C3 equatorial; O7 on C6 equatorial; O20 on C19 equatorial     1.76
4          C1-N2-C3-C4 -60°; C5-C6-O7-C8 -84°; C6-O7-C8-C9 179°; O7-C8-C9-C10 115°; C6-C19-O20-C21 96°; N2 on C3 equatorial; O7 on C6 equatorial; O20 on C19 equatorial     2.23
5          C1-N2-C3-C4 67°; C5-C6-O7-C8 -170°; C6-O7-C8-C9 -102°; O7-C8-C9-C10 -22°; C6-C19-O20-C21 158°; N2 on C3 equatorial; O7 on C6 equatorial; O20 on C19 equatorial   2.62

CN[C@@H]1CC[C@H](OCc2cccc3nnccc23)[C@H](OC)C1:

conformer  shape                                                                                                                                                      ΔE (kcal/mol)
1          C1-N2-C3-C4 -174°; C5-C6-O7-C8 141°; C6-O7-C8-C9 174°; O7-C8-C9-C10 108°; C6-C19-O20-C21 80°; N2 on C3 equatorial; O7 on C6 axial; O20 on C19 equatorial   0.00
2          C1-N2-C3-C4 -168°; C5-C6-O7-C8 141°; C6-O7-C8-C9 174°; O7-C8-C9-C10 108°; C6-C19-O20-C21 81°; N2 on C3 equatorial; O7 on C6 axial; O20 on C19 equatorial   0.05
3          C1-N2-C3-C4 -175°; C5-C6-O7-C8 156°; C6-O7-C8-C9 -60°; O7-C8-C9-C10 120°; C6-C19-O20-C21 165°; N2 on C3 equatorial; O7 on C6 axial; O20 on C19 equatorial  0.44
4          C1-N2-C3-C4 -72°; C5-C6-O7-C8 99°; C6-O7-C8-C9 176°; O7-C8-C9-C10 119°; C6-C19-O20-C21 164°; N2 on C3 equatorial; O7 on C6 axial; O20 on C19 equatorial    0.72
5          C1-N2-C3-C4 -71°; C5-C6-O7-C8 151°; C6-O7-C8-C9 -66°; O7-C8-C9-C10 -70°; C6-C19-O20-C21 165°; N2 on C3 equatorial; O7 on C6 axial; O20 on C19 equatorial   1.51